# Computed electron affinities of radicals (gas phase, 298.15 K, ±0.4 kcal/mol)

{"radical": "[O]C=C=O", "anion": "O=C=C[O-]", "electron_affinity_kcal_per_mol": 30.5}
{"radical": "O=C=C[CH]C(=O)O", "anion": "O=C=C[CH-]C(=O)O", "electron_affinity_kcal_per_mol": 37.3}
{"radical": "[O]CC=C=O", "anion": "O=C=CC[O-]", "electron_affinity_kcal_per_mol": 52.6}
{"radical": "[O]C(=O)CC=C=O", "anion": "O=C=CCC(=O)[O-]", "electron_affinity_kcal_per_mol": 85.5}
{"radical": "[O]C(=O)C=C=O", "anion": "O=C=CC(=O)[O-]", "electron_affinity_kcal_per_mol": 86.2}